Computed conformers (gas phase, atoms numbered as in the SMILES, hydrogens last, from a machine-learned potential, ±0.1 kcal/mol):

CP(C)c1ccc([SiH3])o1

conformer: shape | relative energy (kcal/mol)
1: C1-P2-C4-C5 -129° | 0.00
2: C1-P2-C4-C5 109° | 1.14
3: C1-P2-C4-C5 50° | 2.22

c1ncc2ccc3c(c2n1)CCCCC3

1: differs in other angles | 0.00
2: differs in other angles | 3.24

C=C(C)c1cccc(/C=C/C(C)=O)c1

1: C1-C2-C4-C5 152°; C7-C8-C9-C10 -5°; C9-C10-C11-C12 -1° | 0.00
2: C1-C2-C4-C5 25°; C7-C8-C9-C10 171°; C9-C10-C11-C12 0° | 0.01
3: C1-C2-C4-C5 27°; C7-C8-C9-C10 2°; C9-C10-C11-C12 0° | 0.08
4: C1-C2-C4-C5 -152°; C7-C8-C9-C10 179°; C9-C10-C11-C12 -1° | 0.08
5: C1-C2-C4-C5 152°; C7-C8-C9-C10 -3°; C9-C10-C11-C12 -178° | 0.38